# Electron affinities of radicals, computed (isolated molecules, 298.15 K, from a machine-learned potential, ±0.02 eV)

radical: anion, electron affinity (eV)
CCC[N]C(=O)C(N)C(=O)OC: CCC[N-]C(=O)C(N)C(=O)OC, 3.193
CCCNC(=O)[C](N)C(=O)OC: CCCNC(=O)[C-](N)C(=O)OC, 1.648
CCCNC(=O)C([NH])C(=O)OC: CCCNC(=O)C([NH-])C(=O)OC, 1.919
[C]#CC1CC(=O)N(N)C1: [C-]#CC1CC(=O)N(N)C1, 3.306
C#CC1[CH]C(=O)N(N)C1: C#CC1[CH-]C(=O)N(N)C1, 1.931
C#CC1CC(=O)N([NH])C1: C#CC1CC(=O)N([NH-])C1, 1.102
[CH2]C(=O)OCNC(=O)C(C)N(C)C: [CH2-]C(=O)OCNC(=O)C(C)N(C)C, 2.131
CC(=O)OC[N]C(=O)C(C)N(C)C: CC(=O)OC[N-]C(=O)C(C)N(C)C, 3.156
C[C](C(=O)NCOC(C)=O)N(C)C: CC(=O)OCNC(=O)[C-](C)N(C)C, 1.392